**Reaction thermochemistry, computed (isolated molecules, 298.15 K, ±2 to 5 kJ/mol)**

reaction: reaction enthalpy (kJ/mol); ΔG (kJ/mol)
- C=CC1CCC(NC)Cc2c1ccc(OC(F)(F)F)c2C + BrBr (bromine) ⇌ CNC1CCC(C(Br)CBr)c2ccc(OC(F)(F)F)c(C)c2C1: -119; -68
- C=CC1CCC(NC)Cc2c1ccc(OC(F)(F)F)c2C + C (methane) ⇌ C=C (ethylene) + CNC1CCC(C)c2ccc(OC(F)(F)F)c(C)c2C1: 17; 14
- COCC(=O)SC + ClCl (chlorine) ⇌ CSC(=O)COCCl + Cl (hydrogen chloride): -129; -127
- COCC(=O)SC + OO (hydrogen peroxide) ⇌ COCC(=O)S(C)=O + O (water): -166; -161
- COP(=O)(O)OCc1ccc(C)cc1 + O (water) ⇌ COP(=O)(O)O (methyl phosphate) + Cc1ccc(CO)cc1: 15; 5
- COP(=O)(O)OCc1ccc(C)cc1 + O (water) ⇌ CO (methanol) + Cc1ccc(COP(=O)(O)O)cc1: 13; 8
- O=COCc1ccc([N+](=O)[O-])cc1 + ClCl (chlorine) ⇌ O=COC(Cl)c1ccc([N+](=O)[O-])cc1 + Cl (hydrogen chloride): -117; -115
- O=COCc1ccc([N+](=O)[O-])cc1 + ClCl (chlorine) ⇌ O=COCc1ccc([N+](=O)[O-])c(Cl)c1 + Cl (hydrogen chloride): -92; -90
- CC(=O)OC1OC1CCl + O (water) ⇌ CC(=O)OC(O)C(O)CCl: -121; -72
- CC(=O)OC1OC1CCl + O (water) ⇌ CC(=O)OC1OC1CO + Cl (hydrogen chloride): 20; 21
- CC(C)(C)c1coc(Br)n1 + ClCl (chlorine) ⇌ CC(C)(C)c1nc(Br)oc1Cl + Cl (hydrogen chloride): -98; -95
- CC(C)(C)c1coc(Br)n1 + Cl (hydrogen chloride) ⇌ CC(C)(C)c1coc(Cl)n1 + Br (hydrogen bromide): 2; 2